**Conformers of CC(C)c1cccc([C@H](O)[C@@H]2C[C@H]([N+](=O)[O-])CCO2)n1 (computed, isolated molecules, atoms numbered as in the SMILES, hydrogens last, ±0.1 kcal/mol)**

| conformer | shape | relative energy (kcal/mol) |
| --- | --- | --- |
| 1 | C1-C2-C4-C5 -118°; C7-C8-C9-O10 -166°; C8-C9-O10-H32 -11°; C8-C9-C11-C12 54°; C12-C13-N14-O15 -64°; C9 on C11 equatorial; N14 on C13 equatorial; hydrogen bond O10-H···N20 1.95 Å | 0.00 |
| 2 | C1-C2-C4-C5 -18°; C7-C8-C9-O10 -167°; C8-C9-O10-H32 -11°; C8-C9-C11-C12 54°; C12-C13-N14-O15 -65°; C9 on C11 equatorial; N14 on C13 equatorial; hydrogen bond O10-H···N20 1.94 Å | 0.68 |
| 3 | C1-C2-C4-C5 -62°; C7-C8-C9-O10 -167°; C8-C9-O10-H32 -10°; C8-C9-C11-C12 54°; C12-C13-N14-O15 121°; C9 on C11 equatorial; N14 on C13 equatorial; hydrogen bond O10-H···N20 1.94 Å | 0.87 |
| 4 | C1-C2-C4-C5 117°; C7-C8-C9-O10 23°; C8-C9-O10-H32 -168°; C8-C9-C11-C12 -64°; C12-C13-N14-O15 115°; C9 on C11 equatorial; N14 on C13 equatorial; hydrogen bond O10-H···O19 2.13 Å | 1.23 |